Calculated positions (Å), relaxed molecules. Atoms in the order of the SMILES, hydrogens last

atom,x (Å),y (Å),z (Å)
C1,-0.381,-4.811,2.534
O2,0.090,-3.786,1.657
C3,-0.613,-2.635,1.720
O4,-1.558,-2.495,2.462
C5,-0.043,-1.659,0.777
C6,-0.490,-0.406,0.563
C7,0.250,0.420,-0.434
C8,1.416,1.088,-0.068
C9,2.117,1.850,-0.996
C10,1.676,1.961,-2.313
C11,2.454,2.755,-3.325
C12,0.509,1.290,-2.675
C13,-0.198,0.530,-1.750
C14,-1.638,0.206,1.259
C15,-1.583,1.674,1.635
C16,-2.511,1.226,0.558
H17,-1.417,-5.052,2.312
H18,0.259,-5.666,2.352
H19,-0.307,-4.488,3.568
H20,0.811,-2.012,0.217
H21,1.776,1.007,0.950
H22,3.021,2.362,-0.692
H23,1.792,3.228,-4.048
H24,3.046,3.531,-2.843
H25,3.139,2.110,-3.877
H26,0.148,1.360,-3.693
H27,-1.098,0.012,-2.053
H28,-2.138,-0.442,1.958
H29,-1.993,1.939,2.597
H30,-0.708,2.231,1.334
H31,-3.566,1.176,0.774
H32,-2.259,1.496,-0.456

Bonds of each atom but hydrogen, with their lengths:
C1: O2 1.429, H17 1.087, H18 1.083, H19 1.086
O2: C1 1.429, C3 1.350
C3: O2 1.350, O4 1.210, C5 1.472
O4: C3 1.210
C5: C3 1.472, C6 1.347, H20 1.081
C6: C5 1.347, C7 1.491, C14 1.475
C7: C6 1.491, C8 1.393, C13 1.395
C8: C7 1.393, C9 1.390, H21 1.083
C9: C8 1.390, C10 1.393, H22 1.082
C10: C9 1.393, C11 1.503, C12 1.394
C11: C10 1.503, H23 1.088, H24 1.089, H25 1.091
C12: C10 1.394, C13 1.390, H26 1.082
C13: C7 1.395, C12 1.390, H27 1.082
C14: C6 1.475, C15 1.516, C16 1.515, H28 1.076
C15: C14 1.516, C16 1.491, H29 1.079, H30 1.080
C16: C14 1.515, C15 1.491, H31 1.078, H32 1.079

Double bonds: C3=O4, C5=C6
Aromatic bonds: C7:C8, C7:C13, C8:C9, C9:C10, C10:C12, C12:C13

SMILES: COC(=O)/C=C(/c1ccc(C)cc1)C1CC1


atom,x (Å),y (Å),z (Å)
O1,-1.489,0.215,-0.937
C2,-2.355,-0.438,-0.399
O3,-3.390,-0.947,-1.075
C4,-2.417,-0.774,1.064
C5,-1.250,-0.185,1.831
C6,0.067,-0.690,1.264
O7,0.110,-1.771,0.705
C8,1.214,0.213,1.393
C9,2.076,0.431,0.384
O10,3.076,1.318,0.543
C11,1.959,-0.179,-0.986
C12,1.865,0.960,-1.982
O13,2.838,1.609,-2.283
O14,0.664,1.250,-2.474
H15,-3.278,-0.695,-2.001
H16,-3.375,-0.423,1.449
H17,-2.423,-1.861,1.135
H18,-1.266,0.904,1.798
H19,-1.310,-0.480,2.882
H20,1.293,0.833,2.277
H21,3.435,1.546,-0.328
H22,1.115,-0.856,-1.029
H23,2.871,-0.731,-1.211
H24,-0.034,0.753,-2.019

Bonds of each atom but hydrogen, with their lengths:
O1: C2 1.211
C2: O1 1.211, O3 1.337, C4 1.502
O3: C2 1.337, H15 0.966
C4: C2 1.502, C5 1.516, H16 1.090, H17 1.089
C5: C4 1.516, C6 1.520, H18 1.090, H19 1.093
C6: C5 1.520, O7 1.218, C8 1.465
O7: C6 1.218
C8: C6 1.465, C9 1.345, H20 1.083
C9: C8 1.345, O10 1.346, C11 1.504
O10: C9 1.346, H21 0.969
C11: C9 1.504, C12 1.516, H22 1.083, H23 1.090
C12: C11 1.516, O13 1.208, O14 1.330
O13: C12 1.208
O14: C12 1.330, H24 0.970

Double bonds: O1=C2, C6=O7, C8=C9, C12=O13

SMILES: O=C(O)CCC(=O)/C=C(/O)CC(=O)O


atom,x (Å),y (Å),z (Å)
C1,0.404,-1.884,-1.746
C2,-0.143,-1.379,-0.644
C3,0.641,-0.619,0.376
N4,0.195,0.784,0.470
C5,0.650,1.660,-0.441
N6,1.094,2.363,-1.249
C7,-0.818,1.113,1.351
O8,-1.323,0.324,2.104
O9,-1.140,2.408,1.255
H10,-0.185,-2.430,-2.468
H11,1.460,-1.763,-1.952
H12,-1.203,-1.497,-0.446
H13,1.698,-0.603,0.122
H14,0.514,-1.036,1.372
H15,-1.844,2.560,1.894

Bonds of each atom but hydrogen, with their lengths:
C1: C2 1.330, H10 1.080, H11 1.083
C2: C1 1.330, C3 1.494, H12 1.085
C3: C2 1.494, N4 1.475, H13 1.087, H14 1.087
N4: C3 1.475, C5 1.343, C7 1.382
C5: N4 1.343, N6 1.159
N6: C5 1.159
C7: N4 1.382, O8 1.202, O9 1.338
O8: C7 1.202
O9: C7 1.338, H15 0.963

Double bonds: C1=C2, C7=O8
Triple bond: C5#N6

SMILES: C=CCN(C#N)C(=O)O


atom,x (Å),y (Å),z (Å)
N1,-1.304,-2.326,-2.084
C2,0.132,-2.198,-1.821
C3,0.351,-1.847,-0.370
N4,0.637,-2.861,0.360
O5,0.775,-2.545,1.717
C6,0.211,-0.441,0.075
C7,-0.818,0.347,-0.452
C8,-0.939,1.679,-0.088
C9,-0.023,2.241,0.795
C10,-0.123,3.696,1.139
F11,0.437,3.974,2.321
F12,0.495,4.462,0.227
F13,-1.394,4.111,1.191
C14,1.015,1.473,1.313
C15,1.126,0.135,0.960
H16,-1.461,-2.500,-3.068
H17,-1.664,-3.127,-1.582
H18,0.520,-1.393,-2.445
H19,0.701,-3.105,-2.031
H20,0.945,-3.407,2.103
H21,-1.524,-0.102,-1.136
H22,-1.744,2.280,-0.485
H23,1.725,1.915,1.994
H24,1.926,-0.461,1.368

Bonds of each atom but hydrogen, with their lengths:
N1: C2 1.465, H16 1.012, H17 1.012
C2: N1 1.465, C3 1.509, H18 1.090, H19 1.091
C3: C2 1.509, N4 1.282, C6 1.481
N4: C3 1.282, O5 1.400
O5: N4 1.400, H20 0.960
C6: C3 1.481, C7 1.399, C15 1.397
C7: C6 1.399, C8 1.386, H21 1.081
C8: C7 1.386, C9 1.391, H22 1.080
C9: C8 1.391, C10 1.498, C14 1.391
C10: C9 1.498, F11 1.337, F12 1.342, F13 1.338
F11: C10 1.337
F12: C10 1.342
F13: C10 1.338
C14: C9 1.391, C15 1.388, H23 1.079
C15: C6 1.397, C14 1.388, H24 1.078

Double bond: C3=N4
Aromatic bonds: C6:C7, C6:C15, C7:C8, C8:C9, C9:C14, C14:C15

SMILES: NC/C(=N/O)c1ccc(C(F)(F)F)cc1


atom,x (Å),y (Å),z (Å)
C1,-0.698,-0.707,2.489
C2,-0.133,-0.892,1.116
O3,0.440,-1.845,0.689
O4,-0.389,0.247,0.378
N5,0.128,0.170,-0.917
C6,-0.893,0.020,-1.925
C7,1.249,0.916,-1.155
O8,1.642,1.196,-2.262
O9,1.891,1.240,-0.019
H10,-1.774,-0.558,2.426
H11,-0.265,0.180,2.948
H12,-0.477,-1.585,3.083
H13,-1.620,0.831,-1.874
H14,-1.392,-0.934,-1.780
H15,-0.397,0.031,-2.889
H16,2.690,1.691,-0.310

Bonds of each atom but hydrogen, with their lengths:
C1: C2 1.496, H10 1.088, H11 1.089, H12 1.083
C2: C1 1.496, O3 1.191, O4 1.381
O3: C2 1.191
O4: C2 1.381, N5 1.397
N5: O4 1.397, C6 1.443, C7 1.367
C6: N5 1.443, H13 1.090, H14 1.086, H15 1.084
C7: N5 1.367, O8 1.208, O9 1.344
O8: C7 1.208
O9: C7 1.344, H16 0.963

Double bonds: C2=O3, C7=O8

SMILES: CC(=O)ON(C)C(=O)O


atom,x (Å),y (Å),z (Å)
C1,0.514,-0.720,3.027
O2,0.379,-0.229,1.686
C3,0.494,-1.155,0.734
O4,0.735,-2.317,0.941
C5,0.311,-0.586,-0.631
C6,0.695,-1.372,-1.714
C7,0.560,-0.867,-2.995
C8,0.038,0.412,-3.151
N9,-0.347,1.179,-2.131
C10,-0.210,0.681,-0.901
C11,-0.684,1.622,0.167
O12,-0.121,2.615,0.546
O13,-1.890,1.240,0.615
O14,-2.342,2.136,1.645
H15,1.492,-1.170,3.162
H16,-0.257,-1.458,3.229
H17,0.393,0.149,3.663
H18,1.095,-2.358,-1.523
H19,0.849,-1.447,-3.859
H20,-0.081,0.845,-4.135
H21,-1.622,2.801,1.623

Bonds of each atom but hydrogen, with their lengths:
C1: O2 1.434, H15 1.085, H16 1.086, H17 1.084
O2: C1 1.434, C3 1.333
C3: O2 1.333, O4 1.205, C5 1.490
O4: C3 1.205
C5: C3 1.490, C6 1.392, C10 1.396
C6: C5 1.392, C7 1.384, H18 1.081
C7: C6 1.384, C8 1.390, H19 1.080
C8: C7 1.390, N9 1.333, H20 1.082
N9: C8 1.333, C10 1.334
C10: C5 1.396, N9 1.334, C11 1.500
C11: C10 1.500, O12 1.203, O13 1.342
O12: C11 1.203
O13: C11 1.342, O14 1.438
O14: O13 1.438, H21 0.980

Double bonds: C3=O4, C11=O12
Aromatic bonds: C5:C6, C5:C10, C6:C7, C7:C8, C8:N9, N9:C10

SMILES: COC(=O)c1cccnc1C(=O)OO